**Bond dissociation enthalpies, calculated (gas phase, 298.15 K, ±0.5 kcal/mol)**

CC1CN(N(C)C)CCO1

| bond | radicals formed | bond dissociation enthalpy (kcal/mol) |
| --- | --- | --- |
| N-N | CC1C[N]CCO1 + C[N]C | 57.3 |
| C-N | C[N]N1CCOC(C)C1 + [CH3] | 64.4 |
| C-C | [CH3] + CN(C)N1C[CH]OCC1 | 90.1 |
| C-H | [CH2]N(C)N1CCOC(C)C1 + [H] | 92.7 |
| C-H | CC1CN(N(C)C)[CH]CO1 + [H] | 93.1 |
| C-H | CC1[CH]N(N(C)C)CCO1 + [H] | 93.2 |
| C-H | C[C]1CN(N(C)C)CCO1 + [H] | 96.1 |
| C-H | CC1CN(N(C)C)C[CH]O1 + [H] | 97.4 |
| C-H | [CH2]C1CN(N(C)C)CCO1 + [H] | 102.8 |

CC1CN(N)CCO1

| bond | radicals formed | bond dissociation enthalpy (kcal/mol) |
| --- | --- | --- |
| N-N | CC1C[N]CCO1 + [NH2] | 63.7 |
| N-H | CC1CN([NH])CCO1 + [H] | 81.9 |
| C-C | [CH3] + NN1C[CH]OCC1 | 89.5 |
| C-H | CC1CN(N)[CH]CO1 + [H] | 93.9 |
| C-H | CC1[CH]N(N)CCO1 + [H] | 93.9 |
| C-H | C[C]1CN(N)CCO1 + [H] | 95.8 |
| C-H | CC1CN(N)C[CH]O1 + [H] | 96.9 |
| C-H | [CH2]C1CN(N)CCO1 + [H] | 102.8 |

CC1CN(S)CCO1

| bond | radicals formed | bond dissociation enthalpy (kcal/mol) |
| --- | --- | --- |
| N-S | CC1C[N]CCO1 + [SH] | 62.6 |
| S-H | CC1CN([S])CCO1 + [H] | 70.8 |
| C-C | [CH3] + SN1C[CH]OCC1 | 90.0 |
| C-H | CC1CN(S)[CH]CO1 + [H] | 94.8 |
| C-H | CC1[CH]N(S)CCO1 + [H] | 94.9 |
| C-H | C[C]1CN(S)CCO1 + [H] | 96.1 |
| C-H | CC1CN(S)C[CH]O1 + [H] | 97.2 |
| C-H | [CH2]C1CN(S)CCO1 + [H] | 102.9 |